**Computed conformers (gas phase, atoms numbered as in the SMILES, hydrogens last, ±0.004 eV)**

C1CC[C@@H]2COCC[C@]23CNCC[C@@H]3C1:

conformer  shape                                                                                                              ΔE (eV)
1          C3 on C4 equatorial; C10 on C9 axial; C14 on C9 equatorial; C8 on C9 axial; C4 on C9 equatorial; C15 on C14 axial  0.000
2          differs in other angles                                                                                            0.195
3          differs in other angles                                                                                            0.290

CC(=O)C/C=C/C=C/C=C/[SiH3]:

conformer  shape                                                                     ΔE (eV)
1          C1-C2-C4-C5 82°; C2-C4-C5-C6 -115°; C5-C6-C7-C8 178°; C7-C8-C9-C10 178°   0.000
2          C1-C2-C4-C5 -167°; C2-C4-C5-C6 130°; C5-C6-C7-C8 180°; C7-C8-C9-C10 180°  0.002
3          C1-C2-C4-C5 67°; C2-C4-C5-C6 103°; C5-C6-C7-C8 179°; C7-C8-C9-C10 179°    0.029
4          C1-C2-C4-C5 81°; C2-C4-C5-C6 22°; C5-C6-C7-C8 -180°; C7-C8-C9-C10 -180°   0.041
5          C1-C2-C4-C5 -168°; C2-C4-C5-C6 128°; C5-C6-C7-C8 29°; C7-C8-C9-C10 -179°  0.132

CC(=O)C/C=C/C=C\C=C\[SiH3]:

conformer  shape                                                                      ΔE (eV)
1          C1-C2-C4-C5 -165°; C2-C4-C5-C6 128°; C5-C6-C7-C8 180°; C7-C8-C9-C10 -179°  0.000
2          C1-C2-C4-C5 -66°; C2-C4-C5-C6 -106°; C5-C6-C7-C8 179°; C7-C8-C9-C10 180°   0.027
3          C1-C2-C4-C5 -83°; C2-C4-C5-C6 -21°; C5-C6-C7-C8 180°; C7-C8-C9-C10 -180°   0.036
4          C1-C2-C4-C5 -83°; C2-C4-C5-C6 114°; C5-C6-C7-C8 177°; C7-C8-C9-C10 -42°    0.133

N#CN1CCO[C@@H](F)C1:

conformer  shape                    ΔE (eV)
1          differs in other angles  0.000
2          differs in other angles  0.060
3          differs in other angles  0.076
4          differs in other angles  0.142